**Calculated conformers (isolated molecules, atoms numbered as in the SMILES, hydrogens last, machine-learned potential, ±0.1 kcal/mol)**

CNc1cnnc(C)c1O

conformer: shape, relative energy (kcal/mol)
1: C1-N2-C3-C4 -15°; C7-C9-O10-H19 1°, 0.00
2: C1-N2-C3-C4 1°; C7-C9-O10-H19 158°, 2.00
3: C1-N2-C3-C4 92°; C7-C9-O10-H19 170°, 2.35
4: C1-N2-C3-C4 141°; C7-C9-O10-H19 1°, 3.46

CNc1cnnc(/C=N\O)c1

1: C1-N2-C3-C4 172°; N6-C7-C8-N9 0°; C8-N9-O10-H18 0°; hydrogen bond O10-H···N6 1.72 Å, 0.00
2: C1-N2-C3-C4 -10°; N6-C7-C8-N9 0°; C8-N9-O10-H18 0°; hydrogen bond O10-H···N6 1.73 Å, 0.91
3: C1-N2-C3-C4 170°; N6-C7-C8-N9 -180°; C8-N9-O10-H18 -180°, 1.58
4: C1-N2-C3-C4 -12°; N6-C7-C8-N9 179°; C8-N9-O10-H18 180°, 2.20
5: C1-N2-C3-C4 170°; N6-C7-C8-N9 -23°; C8-N9-O10-H18 -178°, 7.59

CNc1cnnc(CO[C@]2(OCO)CCN[C@@H]2S)n1

1: C1-N2-C3-C4 -180°; N6-C7-C8-O9 117°; C7-C8-O9-C10 156°; C8-O9-C10-O11 -59°; O9-C10-O11-C12 -58°; hydrogen bond O13-H···N19 1.89 Å, 0.00
2: C1-N2-C3-C4 -2°; N6-C7-C8-O9 -122°; C7-C8-O9-C10 -158°; C8-O9-C10-O11 71°; O9-C10-O11-C12 47°; hydrogen bond O13-H···N19 1.89 Å, 1.77
3: C1-N2-C3-C4 -2°; N6-C7-C8-O9 141°; C7-C8-O9-C10 130°; C8-O9-C10-O11 -57°; O9-C10-O11-C12 -85°; hydrogen bond O13-H···N19 1.79 Å, 2.64
4: C1-N2-C3-C4 -179°; N6-C7-C8-O9 -140°; C7-C8-O9-C10 94°; C8-O9-C10-O11 64°; O9-C10-O11-C12 64°, 4.89
5: C1-N2-C3-C4 174°; N6-C7-C8-O9 -86°; C7-C8-O9-C10 -73°; C8-O9-C10-O11 89°; O9-C10-O11-C12 32°, 5.40

CNc1cnncc1NOC

1: C1-N2-C3-C4 10°; C7-C8-N9-O10 12°; C8-N9-O10-C11 -110°, 0.00
2: C1-N2-C3-C4 -11°; C7-C8-N9-O10 129°; C8-N9-O10-C11 151°; hydrogen bond N2-H···O10 2.11 Å, 0.68
3: C1-N2-C3-C4 9°; C7-C8-N9-O10 -131°; C8-N9-O10-C11 101°; hydrogen bond N2-H···O10 2.06 Å, 0.86
4: C1-N2-C3-C4 112°; C7-C8-N9-O10 24°; C8-N9-O10-C11 -120°, 2.23

CNc1cnnn1C(=O)O[C@H](O)C=O

1: C1-N2-C3-C4 -14°; N6-N7-C8-O9 177°; N7-C8-O10-C11 176°; C8-O10-C11-O12 -81°; O10-C11-O12-H21 -98°; hydrogen bond N2-H···O9 2.07 Å; hydrogen bond O12-H···O14 2.10 Å, 0.00
2: C1-N2-C3-C4 13°; N6-N7-C8-O9 -173°; N7-C8-O10-C11 177°; C8-O10-C11-O12 -82°; O10-C11-O12-H21 -98°; hydrogen bond N2-H···O9 2.07 Å; hydrogen bond O12-H···O14 2.11 Å, 0.05
3: C1-N2-C3-C4 -12°; N6-N7-C8-O9 173°; N7-C8-O10-C11 -175°; C8-O10-C11-O12 70°; O10-C11-O12-H21 -107°; hydrogen bond N2-H···O9 2.07 Å, 0.54
4: C1-N2-C3-C4 -13°; N6-N7-C8-O9 174°; N7-C8-O10-C11 175°; C8-O10-C11-O12 -154°; O10-C11-O12-H21 -96°; hydrogen bond N2-H···O9 2.07 Å; hydrogen bond O12-H···O14 2.11 Å, 1.22
5: C1-N2-C3-C4 -11°; N6-N7-C8-O9 1°; N7-C8-O10-C11 -174°; C8-O10-C11-O12 -70°; O10-C11-O12-H21 72°; hydrogen bond O12-H···O9 2.25 Å, 2.09

CNc1cnnnc1[C@H](N)[Si](C)(C)C

1: C1-N2-C3-C4 9°; N7-C8-C9-N10 -144°; C8-C9-N10-H21 71°; C8-C9-Si11-C12 -62°; hydrogen bond N2-H···N10 2.01 Å, 0.00
2: C1-N2-C3-C4 8°; N7-C8-C9-N10 -143°; C8-C9-N10-H21 71°; C8-C9-Si11-C12 66°; hydrogen bond N2-H···N10 2.02 Å, 0.05
3: C1-N2-C3-C4 -10°; N7-C8-C9-N10 133°; C8-C9-N10-H21 172°; C8-C9-Si11-C12 179°; hydrogen bond N2-H···N10 2.03 Å, 0.79
4: C1-N2-C3-C4 14°; N7-C8-C9-N10 30°; C8-C9-N10-H21 -45°; C8-C9-Si11-C12 70°, 2.47